Enthalpies of isomers, calculated (isolated molecules, 298.15 K):

C7H5F3OS (±2 kJ/mol)

| isomer | enthalpy above the lowest of these (kJ/mol) |
| --- | --- |
| FC(F)(F)Oc1ccccc1S | 0 |
| FC(F)(F)Oc1ccc(S)cc1 | 4 |
| CC(=O)c1cscc1C(F)(F)F | 11 |

C5H7BrO2S (±0.8 kJ/mol)

| isomer | enthalpy above the lowest of these (kJ/mol) |
| --- | --- |
| CS(=O)(=O)/C=C/C=C/Br | 0 |
| CS(=O)(=O)/C=C/C=C\Br | 1 |
| CS(=O)(=O)/C=C\C=C/Br | 8 |
| CS(=O)(=O)/C=C\C=C\Br | 10 |

C12H16N4O4 (±4 kJ/mol)

| isomer | enthalpy above the lowest of these (kJ/mol) |
| --- | --- |
| CC(=O)[C@@H]1CCN(/C=N/O)C[C@H]1C(=O)Nc1ccno1 | 0 |
| C[C@H](CO)c1nnc([C@H](C)[C@@H](O)C#N)cc1O/C=N\O | 64 |

C13H14O2 (±1 kJ/mol)

| isomer | enthalpy above the lowest of these (kJ/mol) |
| --- | --- |
| C=C[C@@H]1C[C@@H](Cc2ccccc2)C(=O)O1 | 0 |
| C=C[C@@H]1C[C@H](Cc2ccccc2)C(=O)O1 | 0 |

C7H11NO (±0.8 kJ/mol)

| isomer | enthalpy above the lowest of these (kJ/mol) |
| --- | --- |
| CCC(=O)/N=C/C1CC1 | 0 |
| CCC(=O)/N=C\C1CC1 | 7 |

C11H14ClN (±1 kJ/mol)

| isomer | enthalpy above the lowest of these (kJ/mol) |
| --- | --- |
| CCN(C)/C=C/c1ccc(Cl)cc1 | 0 |
| CCN(C)/C=C\c1ccc(Cl)cc1 | 20 |

C10H17BO2 (±2 kJ/mol)

| isomer | enthalpy above the lowest of these (kJ/mol) |
| --- | --- |
| CC(C)(C)[C@H]1C=C[C@@H](B(O)O)C=C1 | 0 |
| CC(C)(C)/C=C/C=C/C=C/B(O)O | 41 |
| OB(O)[C@@H]1CCC=C[C@@H]1C1CCC1 | 47 |
| C[C@@H]1CCCC[C@@H](C#CB(O)O)C1 | 62 |
| OB(O)C#CC1CCCCCCC1 | 91 |
| C=CC[C@@H](C=C)C[C@H](C=C)B(O)O | 117 |
| C=C[C@@H](C[C@H](C=C)C1CC1)B(O)O | 139 |

C8H13Br (±0.8 kJ/mol)

| isomer | enthalpy above the lowest of these (kJ/mol) |
| --- | --- |
| C=C(Br)/C=C/C(C)(C)C | 0 |
| C=C(Br)/C=C\C(C)(C)C | 30 |